# Calculated tautomers (gas phase, 298.15 K, from a machine-learned potential, ±0.4 kcal/mol)

tautomer A	tautomer B	ΔH (A to B) (kcal/mol)	ΔG (A to B) (kcal/mol)	B at equilibrium (%)
N#CC(O)C[N+](=O)[O-]	N#CC(O)C=[N+]([O-])O	11.8	11.7	<1
CCC(S)C(=O)NCS	CCC(S)C(O)=NCS	13.9	14.1	<1
CCC(S)C(=O)NCS	CCC(=S)C(O)NCS	25.9	26.2	<1
CCC(S)C(=O)NCS	CCC(S)=C(O)NCS	19.9	20.0	<1
CCC(S)C(=O)NCS	CC=C(S)C(O)NCS	27.6	27.2	<1
CCNC(=O)C(C)CC	CCN=C(O)C(C)CC	15.2	15.4	<1
CCNC(=O)C(C)CC	CCNC(O)=C(C)CC	26.7	26.3	<1